**Geometry, calculated (gas phase, Å, at the energy minimum)**

24
C10H11NOS
C -0.3141 -1.6166 0.1479
H 1.7050 -1.9251 -0.4630
C 1.4970 0.2702 -0.1339
H -2.2575 3.1305 0.2055
S 0.2410 1.8702 -2.0445
H -2.0844 -1.9925 1.2177
C -1.0384 -1.7239 1.2622
C -1.1303 2.7913 -1.6014
C 1.1342 -1.2409 0.1699
H -0.3307 -2.6335 -1.7400
C 0.4205 1.2390 -0.4528
C -0.8799 -1.8462 -1.2202
H -1.6265 3.4110 -2.3283
H 2.3173 0.3402 -0.8474
H -0.6027 1.4864 1.4264
H -0.7986 -0.9404 -1.8244
O 2.5494 1.1048 2.0268
C -1.4355 2.6284 -0.2802
C -0.5443 1.7392 0.3786
H 1.9287 -1.6691 2.2405
C 2.0452 0.2827 1.3125
H -1.9276 -2.1319 -1.1677
N 1.7406 -1.0373 1.4802
H -0.6085 -1.5366 2.2358
SMILES: C=C(C)[C@@H]1NC(=O)[C@@H]1c1cccs1

16
C5H9BrO
C 0.7231 0.3172 0.9953
H 2.6018 0.0542 0.0131
C -1.5700 0.4079 -1.6825
C -1.1958 -0.4524 -0.4766
H -0.5494 -1.2689 -0.7967
H -0.6803 0.8465 -2.1327
H -2.2280 1.2241 -1.3860
Br 2.6049 -1.6615 1.7909
H -2.0990 -0.9183 -0.0776
O 1.1555 1.1936 1.9576
H 1.4073 -1.2196 -0.3485
C -0.5562 0.3497 0.6120
H 1.8734 0.7767 2.4459
H -1.1838 1.0714 1.1229
H -2.0834 -0.1825 -2.4403
C 1.7797 -0.5381 0.4033
SMILES: CC/C=C(/O)CBr

36
C15H18O3
O 0.1832 -3.2369 0.5298
C 0.4197 1.5031 -2.3792
C 2.0465 -1.8746 -0.0332
C 0.0639 -0.5493 2.2883
C -0.0082 0.2999 3.5748
C 1.7267 -1.9569 -1.5060
H -3.4062 1.9895 -1.3800
H 1.6490 0.7654 1.5589
H -3.5449 3.2515 -2.6236
H 0.4913 2.4370 3.0140
H -2.5366 -0.0853 -1.8433
H 0.2083 0.8805 0.5269
C -3.1204 2.2807 -2.3923
H 1.9349 -1.5538 2.6262
H 0.9349 0.2439 4.1194
C 0.9248 -1.8089 2.3067
C 0.5597 0.7140 1.5434
C -0.5998 -0.9877 -1.7153
H -3.4954 1.5411 -3.1014
C 0.7756 -0.8265 -1.8247
C 0.9624 -2.3982 0.9286
H 2.6569 -1.8539 -2.0599
H -1.0812 1.8420 2.4521
H -1.0024 -1.9550 -1.4456
C -1.4741 0.0775 -1.9342
O 3.0708 -1.4112 0.4140
C -0.0552 1.5582 2.6813
H 1.2630 -2.9168 -1.7231
H 2.3421 0.5864 -2.2325
O -1.7184 2.4311 -2.5035
C 1.2729 0.4380 -2.1550
H 0.7981 2.4808 -2.6406
C -0.9617 1.3277 -2.2671
H 0.4945 -2.5474 2.9822
H -0.9440 -0.8019 1.9515
H -0.8308 0.1159 4.2625
SMILES: COc1ccc(CC(=O)C(=O)CC2CCC2)cc1

18
C6H10O2
H -1.9031 1.3334 3.6170
O -0.3142 0.1743 0.3246
C 0.2471 -0.2172 -0.8349
C 1.6132 -0.8040 -0.6021
C -1.4617 1.0082 2.6870
H 3.2572 -1.6740 -1.6860
H 2.2118 -0.0467 -0.0941
H -1.5689 1.6029 -0.4790
H -3.1054 1.5986 1.5308
H 2.3743 -0.4375 -2.5876
C -1.6174 0.7463 0.1951
C -2.1179 1.1526 1.5392
C 2.2699 -1.2648 -1.8897
H 1.5004 -1.6237 0.1086
H -2.2855 0.0174 -0.2661
H 1.6709 -2.0305 -2.3771
O -0.2937 -0.1018 -1.9041
H -0.4772 0.5668 2.7184
SMILES: C=CCOC(=O)CC

46
C16H22ClNO4S2
H 2.7221 0.5316 -1.4947
C 1.7556 0.7023 -1.0178
C 4.3139 0.6871 0.5431
H -1.5255 -4.4236 0.2987
H 5.0900 0.4778 1.2802
H -0.0332 3.4844 -0.6235
C -2.0481 -3.4790 0.2794
H 2.3188 2.5369 -0.0826
C 3.0080 1.0337 1.2558
C -4.1346 -4.3628 1.3630
S -3.8766 -1.7012 0.6145
H 2.4100 2.4413 2.8218
C -0.5641 1.6369 -1.5202
Cl 2.3206 -1.6987 1.2365
H -0.5277 -2.1692 -0.6588
H 1.5782 0.0645 2.5792
H -3.7230 -5.3659 1.4348
O -1.0670 0.3207 -1.2049
H 3.2744 -0.3496 2.8764
O -1.3846 2.2843 -2.4376
H 4.0725 1.8511 2.9622
H 1.2504 2.3182 -2.3758
C -2.2137 0.1716 -0.5101
C -0.5159 2.5588 -0.3093
O -5.9059 -5.2459 2.3177
O -2.9929 1.0490 -0.2379
C 0.8380 1.3615 -2.0458
H -6.7645 -4.9243 2.6020
H 3.6561 3.0437 1.7305
C 3.2984 2.1598 2.2593
H -2.3777 2.1574 -4.1782
C -1.5147 -2.2785 -0.2385
H -0.6620 1.7349 -4.3149
H -1.8079 0.5919 -3.5706
S 0.3676 1.8385 1.0780
C -3.3237 -3.3190 0.7715
C 1.9611 1.5502 0.2359
H 0.7667 0.7117 -2.9178
H 4.2143 -0.1879 -0.0941
C 2.5340 -0.1455 2.1069
H 1.3513 -0.2688 -0.7448
C -1.5535 1.6448 -3.6933
H 4.6468 1.5282 -0.0668
C -2.3984 -1.2349 -0.1266
H -1.5231 2.7821 0.0263
N -5.3105 -4.1003 1.7909
SMILES: CO[C@@]1(OC(=O)c2ccc(/C=N/O)s2)CC[C@H](C(C)(C)CCl)SC1

46
C16H22ClNO4S2
C -0.2313 4.0395 -3.2051
H 2.3498 4.6076 -3.3102
H -0.3494 -3.0316 -2.6441
C -0.0075 -0.6261 -0.4380
C -0.8104 -2.2229 -2.0858
H 1.7317 0.3313 -2.3941
O -0.4699 -3.7354 7.4533
O 0.2587 -1.6258 -1.3509
H 0.4609 -2.6883 5.6604
S -1.0294 1.2038 -2.2518
H -2.1214 -0.3332 -0.8412
O -2.1913 -2.1132 0.6552
H -0.3243 -3.9909 8.3670
C -0.0024 -2.1411 3.5735
C 1.6064 1.0041 -1.5453
H 1.1526 0.8550 0.5581
H 0.2402 1.7949 -4.6455
Cl -0.6531 4.9866 -1.7467
C 0.5371 2.0467 -1.8552
C -1.0609 -2.3109 2.7140
C -2.1463 -4.0056 6.0136
H 2.0686 -0.5105 -0.0777
H 2.5613 1.5014 -1.3676
H 0.0623 4.7628 -3.9622
H 1.9508 1.6278 -4.2505
C 1.2667 0.1927 -0.3020
C -0.2362 -2.7096 4.8425
C -1.4791 -3.3079 4.9285
H 0.9011 -1.6267 3.2871
H -3.1368 -4.3982 5.8198
O -0.1312 -1.1894 0.9191
H 3.0451 3.1522 -2.6096
H 1.3834 3.0701 -5.0854
H -1.2408 -1.5069 -2.7850
C 1.1273 2.3369 -4.3196
H 0.3501 2.6377 -0.9534
S -2.3465 -3.1669 3.4465
H -1.5785 -2.6179 -1.4281
H -1.3540 0.9342 0.1117
C 0.9043 3.0399 -2.9778
H 2.0854 4.2477 -1.6039
C -1.2167 0.2559 -0.7313
C -1.2082 -1.8721 1.3177
C 2.1735 3.8037 -2.5945
H -1.1462 3.5425 -3.5146
N -1.7453 -4.2439 7.2089
SMILES: CO[C@@]1(OC(=O)c2ccc(/C=N\O)s2)CC[C@@H](C(C)(C)CCl)SC1